## Isomers, calculated (isolated molecules, 298.15 K)

### C13H18NO2PS (±1.2 kJ/mol)

isomer	relative enthalpy (kJ/mol)
CP(C)c1ccccc1NC(=O)[C@@H]1SCC[C@@H]1O	1
CP(C)c1ccccc1NC(=O)[C@@H]1SCC[C@H]1O	0

### C6H12OS (±1.5 kJ/mol)

isomer	relative enthalpy (kJ/mol)
C[C@@H]1SC[C@H]1CCO	67
C1CCOCSCC1	67
S[C@@H]1CCCCOC1	49
CO[C@@H]1CCCCS1	41
CS[C@@H]1CCCOC1	37
O[C@@H]1CCCSCC1	16
OC[C@@H]1CCCCS1	0

### C17H29N3 (±1.3 kJ/mol)

isomer	relative enthalpy (kJ/mol)
CC(C)(C)c1cnn(CCC[C@@H]2CC[C@@H]3CC[C@H]3C2)n1	25
CC(C)(C)c1cnn(CCC[C@@H]2CC[C@H]3CC[C@@H]3C2)n1	16
CC(C)(C)c1cnn(CCC[C@@H]2CC[C@@H]3CC[C@@H]3C2)n1	7
CC(C)(C)c1cnn(CCC[C@@H]2CC[C@H]3CC[C@H]3C2)n1	0

### C4H3F3O2 (±0.8 kJ/mol)

isomer	relative enthalpy (kJ/mol)
O=C/C=C\OC(F)(F)F	6
O=C/C=C/OC(F)(F)F	0

### C7H10ClNO (±1.9 kJ/mol)

isomer	relative enthalpy (kJ/mol)
CC(C)(C)c1cc(Cl)on1	105
CC(C)(C)c1cc(Cl)no1	99
CC(C)(C)c1coc(Cl)n1	8
CC(C)(C)c1ncc(Cl)o1	5
CC(C)(C)c1nc(Cl)co1	0

### C15H21N (±1.1 kJ/mol)

isomer	relative enthalpy (kJ/mol)
C=CC[C@H]1CC[C@@H](c2ccc(N)cc2)CC1	6
C=CC[C@H]1CC[C@H](c2ccc(N)cc2)CC1	0

### C14H23NO (±1.1 kJ/mol)

isomer	relative enthalpy (kJ/mol)
C(=C/[C@@H]1NCCC[C@@H]2CCC[C@@H]21)/C1COC1	8
C(=C/[C@@H]1NCCC[C@H]2CCC[C@@H]21)/C1COC1	8
C(=C/[C@@H]1NCCC[C@@H]2CCC[C@H]21)/C1COC1	2
C(=C/[C@@H]1NCCC[C@H]2CCC[C@H]21)/C1COC1	0

### C5H7N3O3S (±2 kJ/mol)

isomer	relative enthalpy (kJ/mol)
CCOCc1nsc([N+](=O)[O-])n1	197
CS(=O)(=O)c1cnnc(NO)c1	143
CS(=O)(=O)c1ncncc1NO	65
CS(=O)(=O)c1cnc(NO)nc1	33
COc1cnnc(S(N)(=O)=O)c1	19
O=S(=O)(NCO)c1cccnn1	0